Geometry, computed (gas phase, Å, at the energy minimum)

37
C11H18F3N3O2
C 0.560 1.829 0.029
H -0.964 -3.777 0.263
H -3.277 -2.649 0.646
N 1.115 0.532 0.391
H -1.965 1.103 -0.347
H -2.418 -1.403 1.509
C -2.062 -1.488 -0.634
C 1.726 2.774 -0.158
C -0.788 -0.615 -0.805
C 2.908 4.600 0.659
F -0.730 -1.038 -3.127
C -0.016 -2.572 1.763
H -0.606 -0.158 1.265
H 2.813 5.171 -0.260
H 1.604 -1.453 1.314
H -2.925 -0.862 -0.868
C -1.260 0.828 -1.137
C -0.016 -1.187 -1.993
H -0.328 -2.009 2.658
H 2.862 5.251 1.524
F 1.160 -0.575 -2.216
H 0.382 1.719 -1.979
H -0.067 2.168 0.855
H -1.695 -3.859 1.861
C -2.308 -2.151 0.720
C 0.085 -0.496 0.476
N 0.748 -1.731 0.850
H -1.813 0.826 -2.074
N -0.234 1.851 -1.185
H 0.646 -3.371 2.095
H 3.841 4.044 0.641
F 0.243 -2.489 -1.885
H -2.060 -2.277 -1.385
O 2.503 2.674 -1.074
C -1.255 -3.179 1.129
O 1.799 3.700 0.796
H 1.793 0.268 -0.317
SMILES: COC(=O)[C@H]1NC[C@]2(C(F)(F)F)CCCCN[C@H]2N1

37
C11H18F3N3O2
C 0.796 2.522 1.165
C 1.469 -1.154 -0.767
C -2.079 -0.043 1.481
N 0.315 -1.076 0.129
H -2.812 2.230 -0.658
O 1.332 -3.486 -0.998
H -2.420 1.918 2.240
H -2.724 -0.567 2.188
F 0.850 3.671 0.475
C 0.467 1.350 0.254
H 2.404 -1.318 -0.211
H -3.696 1.320 1.214
H 2.595 1.145 -0.119
F 1.988 2.377 1.768
H 0.233 -1.928 0.673
C -2.610 1.378 1.311
C -2.048 2.174 0.119
H -1.864 3.203 0.427
N 1.629 0.032 -1.554
C 0.383 0.032 1.075
H -0.537 2.306 -1.375
N -0.715 -0.155 1.996
C 1.679 1.207 -0.709
O 0.917 -2.265 -2.840
C 1.039 -4.662 -1.765
H -0.593 0.433 2.808
H 0.893 0.082 -2.247
H 1.299 -0.017 1.683
H 1.110 -5.489 -1.069
H -2.126 -0.597 0.545
C 1.220 -2.339 -1.680
H -1.052 0.667 -1.048
H 1.751 2.093 -1.338
F -0.091 2.710 2.155
H 0.040 -4.595 -2.187
H 1.761 -4.772 -2.569
C -0.801 1.614 -0.572
SMILES: COC(=O)[C@H]1NC[C@@]2(C(F)(F)F)CCCCN[C@H]2N1